# Bond dissociation enthalpies, calculated (isolated molecules, 298.15 K, from a machine-learned potential, ±0.5 kcal/mol)

## O=C(O)CC(Cl)C1CCC1

bond: radicals formed; bond dissociation enthalpy (kcal/mol)
- C-C: [CH2]C(=O)O + Cl[CH]C1CCC1; 83.3
- C-Cl: O=C(O)C[CH]C1CCC1 + [Cl]; 85.2
- C-C: O=C(O)C[CH]Cl + [CH]1CCC1; 90.5
- C-C: O=[C]O + [CH2]C(Cl)C1CCC1; 91.9
- C-H: O=C(O)[CH]C(Cl)C1CCC1 + [H]; 95.7
- C-H: O=C(O)CC(Cl)[C]1CCC1 + [H]; 97.3
- C-H: O=C(O)C[C](Cl)C1CCC1 + [H]; 97.4
- C-H: O=C(O)CC(Cl)C1C[CH]C1 + [H]; 100.2
- C-H: O=C(O)CC(Cl)C1[CH]CC1 + [H]; 100.5
- C-O: O=[C]CC(Cl)C1CCC1 + [OH]; 109.9
- O-H: [O]C(=O)CC(Cl)C1CCC1 + [H]; 110.1

## O=C(O)CC(Cl)Cc1ccncc1

- C-C: O=C(O)C[CH]Cl + [CH2]c1ccncc1; 77.6
- C-Cl: O=C(O)C[CH]Cc1ccncc1 + [Cl]; 84.3
- C-C: [CH2]C(=O)O + Cl[CH]Cc1ccncc1; 84.8
- C-H: O=C(O)CC(Cl)[CH]c1ccncc1 + [H]; 90.6
- C-C: O=[C]O + [CH2]C(Cl)Cc1ccncc1; 92.5
- C-H: O=C(O)[CH]C(Cl)Cc1ccncc1 + [H]; 96.1
- C-H: O=C(O)C[C](Cl)Cc1ccncc1 + [H]; 96.1
- C-C: [CH2]C(Cl)CC(=O)O + [c]1ccncc1; 103.0
- C-H: O=C(O)CC(Cl)Cc1c[c]ncc1 + [H]; 107.3
- C-O: O=[C]CC(Cl)Cc1ccncc1 + [OH]; 109.8
- O-H: [O]C(=O)CC(Cl)Cc1ccncc1 + [H]; 110.7
- C-H: O=C(O)CC(Cl)Cc1[c]cncc1 + [H]; 112.9

## O=C(O)CC(Cl)Cl

- C-Cl: O=C(O)C[CH]Cl + [Cl]; 78.9
- C-C: [CH2]C(=O)O + Cl[CH]Cl; 82.2
- C-C: O=[C]O + [CH2]C(Cl)Cl; 91.8
- C-H: O=C(O)C[C](Cl)Cl + [H]; 95.7
- C-H: O=C(O)[CH]C(Cl)Cl + [H]; 95.8
- C-O: O=[C]CC(Cl)Cl + [OH]; 110.1
- O-H: [O]C(=O)CC(Cl)Cl + [H]; 111.3

## O=CC(Cl)CCCO

- C-Cl: O=C[CH]CCCO + [Cl]; 71.5
- C-C: [CH]=O + OCCC[CH]Cl; 79.8
- C-C: O=C[CH]Cl + [CH2]CCO; 80.8
- C-H: O=C[C](Cl)CCCO + [H]; 86.0
- C-C: [CH2]CC(Cl)C=O + [CH2]O; 87.6
- C-H: O=[C]C(Cl)CCCO + [H]; 90.5
- C-C: [CH2]C(Cl)C=O + [CH2]CO; 90.8
- C-H: O=CC(Cl)CC[CH]O + [H]; 93.6
- C-O: [CH2]CCC(Cl)C=O + [OH]; 95.3
- C-H: O=CC(Cl)[CH]CCO + [H]; 98.8
- C-H: O=CC(Cl)C[CH]CO + [H]; 99.0
- O-H: [O]CCCC(Cl)C=O + [H]; 105.9

## O=CC(Cl)COc1ccccc1

- C-O: [CH2]C(Cl)C=O + [O]c1ccccc1; 65.3
- C-Cl: O=C[CH]COc1ccccc1 + [Cl]; 73.3
- C-C: O=C[CH]Cl + [CH2]Oc1ccccc1; 76.0
- C-C: [CH]=O + Cl[CH]COc1ccccc1; 79.6
- C-H: O=C[C](Cl)COc1ccccc1 + [H]; 86.4
- C-H: O=[C]C(Cl)COc1ccccc1 + [H]; 91.1
- C-H: O=CC(Cl)[CH]Oc1ccccc1 + [H]; 94.0
- C-O: [O]CC(Cl)C=O + [c]1ccccc1; 101.9
- C-H: O=CC(Cl)COc1c[c]ccc1 + [H]; 112.6
- C-H: O=CC(Cl)COc1[c]cccc1 + [H]; 112.7
- C-H: O=CC(Cl)COc1cc[c]cc1 + [H]; 113.7

## O=CCC(Cl)C(F)F

- C-C: [CH2]C=O + FC(F)[CH]Cl; 82.0
- C-Cl: O=CC[CH]C(F)F + [Cl]; 82.6
- C-C: [CH]=O + [CH2]C(Cl)C(F)F; 83.1
- C-H: O=[C]CC(Cl)C(F)F + [H]; 90.4
- C-C: O=CC[CH]Cl + F[CH]F; 91.3
- C-H: O=C[CH]C(Cl)C(F)F + [H]; 94.1
- C-H: O=CC[C](Cl)C(F)F + [H]; 97.7
- C-H: O=CCC(Cl)[C](F)F + [H]; 101.6
- C-F: O=CCC(Cl)[CH]F + [F]; 118.9

## O=[N+]([O-])CC(Cl)CF

- C-N: O=[N+][O-] + [CH2]C(Cl)CF; 59.6
- C-Cl: O=[N+]([O-])C[CH]CF + [Cl]; 82.5
- C-C: [CH2][N+](=O)[O-] + FC[CH]Cl; 86.9
- C-C: O=[N+]([O-])C[CH]Cl + [CH2]F; 88.9
- C-H: O=[N+]([O-])C[C](Cl)CF + [H]; 96.2
- C-H: O=[N+]([O-])[CH]C(Cl)CF + [H]; 99.1
- C-H: O=[N+]([O-])CC(Cl)[CH]F + [H]; 99.6
- C-F: [CH2]C(Cl)C[N+](=O)[O-] + [F]; 111.2

## O=[N+]([O-])c1ccc(CCCl)cc1

- C-N: O=[N+][O-] + ClCCc1cc[c]cc1; 73.6
- C-C: [CH2]c1ccc([N+](=O)[O-])cc1 + [CH2]Cl; 75.6
- C-Cl: [CH2]Cc1ccc([N+](=O)[O-])cc1 + [Cl]; 84.7
- C-H: O=[N+]([O-])c1ccc([CH]CCl)cc1 + [H]; 87.9
- C-H: O=[N+]([O-])c1ccc(C[CH]Cl)cc1 + [H]; 97.9
- C-C: O=[N+]([O-])c1cc[c]cc1 + [CH2]CCl; 103.1
- C-H: O=[N+]([O-])c1c[c]c(CCCl)cc1 + [H]; 113.5
- C-H: O=[N+]([O-])c1[c]cc(CCCl)cc1 + [H]; 115.6